## Enthalpies of isomers (calculated, gas phase, 298.15 K, ±0.013 eV)

### C11H16ClF3O4S

isomer: enthalpy above the lowest of these (eV)
COC(=O)[C@H]1[C@H](C)[C@@H](OCC(F)(F)F)S[C@H]1OCCCl: 0.000
COC(=O)[C@H]1[C@H](C)[C@H](OCC(F)(F)F)S[C@@H]1OCCCl: 0.007
COC(=O)[C@H]1[C@@H](C)[C@H](OCC(F)(F)F)S[C@H]1OCCCl: 0.087
COC(=O)[C@H]1[C@H](C)[C@@H](OCC(F)(F)F)S[C@@H]1OCCCl: 0.113

### C14H30NO5P

CC(C)[C@]1([C@H](C)O)C[C@@H](N)OC[C@H]1OC[C@H](O)[P@@](C)CO: 0.000
CC(C)[C@]1([C@H](C)O)C[C@@H](N)OC[C@@H]1OC[C@H](O)[P@@](C)CO: 0.037
CC(C)[C@]1([C@H](C)O)C[C@@H](N)OC[C@@H]1OC[C@H](O)[P@](C)CO: 0.107
CC(C)[C@]1([C@H](C)O)C[C@H](N)OC[C@@H]1OC[C@H](O)[P@@](C)CO: 0.138

### C8H13ClO

CC(C)CC(=O)/C=C/CCl: 0.000
CC(C)C/C=C/C(=O)CCl: 0.072
O=CCC[C@H](Cl)C1CCC1: 0.377
C=C[C@H](Cl)O/C=C\C(C)C: 0.986
C=C[C@H](CCl)O/C=C\CC: 1.097